Computed electron affinities of radicals (gas phase, 298.15 K, from a machine-learned potential, ±0.6 kcal/mol)

radical	anion	electron affinity (kcal/mol)
C=C[CH]C(=O)N(C)Cc1ccccc1	C=C[CH-]C(=O)N(C)Cc1ccccc1	40.1
[CH2]C(=O)OC(C)(C)CCc1ccccc1	[CH2-]C(=O)OC(C)(C)CCc1ccccc1	45.1
[C]#Cc1cccc(OCSC)c1	[C-]#Cc1cccc(OCSC)c1	74.6
CSc1nccc(C[O])n1	CSc1nccc(C[O-])n1	58.2